## Isomers, calculated (gas phase, 298.15 K)

### C13H21NOS2 (±3 kJ/mol)

isomer,relative enthalpy (kJ/mol)
CC(C)[C@H]1CC[C@H]2C[C@H](S)C[C@@](O)(C#N)[C@@H]2S1,0.0
O=C(N[C@]12CCCC[C@H]1CSCS2)C1CCC1,18.7
O=C([C@H]1C[C@H]2CSCN[C@@H]2C1)C1(S)CCCC1,21.0
CO[C@](C)(c1cscn1)C1CCCSCCC1,87.5

### C7H9BClNO2 (±2 kJ/mol)

isomer,relative enthalpy (kJ/mol)
N[C@H](Cl)c1ccccc1B(O)O,0.0
OB(O)[C@H](Cl)Cc1ccncc1,34.1
OB(O)C[C@H](Cl)c1ccncc1,36.3

### C16H22N2O2 (±1.3 kJ/mol)

isomer,relative enthalpy (kJ/mol)
CCc1nc[nH]c1[C@H](CO)O[C@H](C)Cc1ccccc1,0.0
CCc1nc[nH]c1[C@H](CO)O[C@@H](C)Cc1ccccc1,5.2

### C9H17N2PSi (±2 kJ/mol)

isomer,relative enthalpy (kJ/mol)
CP(C)c1ccnc([Si](C)(C)C)n1,0.0
CP(C)c1cncnc1[Si](C)(C)C,6.1
C[P@](C[Si](C)(C)C)c1cnccn1,9.6